Conformers of CC(=O)NCC[C@H](C)C(F)(F)F (computed, isolated molecules, atoms numbered as in the SMILES, hydrogens last, ±0.4 kJ/mol):

| conformer | shape | energy above the lowest (kJ/mol) |
| --- | --- | --- |
| 1 | C1-C2-N4-C5 -179°; C2-N4-C5-C6 75°; N4-C5-C6-C7 52°; C5-C6-C7-C8 -178°; C6-C7-C9-F10 -68° | 0.0 |
| 2 | C1-C2-N4-C5 176°; C2-N4-C5-C6 -81°; N4-C5-C6-C7 177°; C5-C6-C7-C8 -69°; C6-C7-C9-F10 -58° | 3.4 |
| 3 | C1-C2-N4-C5 175°; C2-N4-C5-C6 -75°; N4-C5-C6-C7 -86°; C5-C6-C7-C8 -178°; C6-C7-C9-F10 52° | 5.6 |
| 4 | C1-C2-N4-C5 177°; C2-N4-C5-C6 -72°; N4-C5-C6-C7 -58°; C5-C6-C7-C8 79°; C6-C7-C9-F10 -47° | 6.6 |